# Calculated bonds broken and formed (isolated molecules, 298.15 K, bond dissociation enthalpies in kJ/mol, ±2 kJ/mol)

C#CN=CC=CCC + ammonia, N -> CCC=CN + C#CN=C: ΔH 67.8 kJ/mol
  broken: C-C in C#CN=CC=CCC 461.2, N-H in ammonia, N 448.6
  formed: C-N in CCC=CN 424.6, C-H in C#CN=C 417.4